**Computed effects of one substituent (isolated molecules, 298.15 K, from a machine-learned potential, ±0.03 eV)**

Bond dissociation enthalpy

| substituent | molecule | product | bond dissociation enthalpy (eV) |
| --- | --- | --- | --- |
| cyanomethyl | CC(=O)OC(CC#N)CN(C)C | CC(=O)OC([CH]N(C)C)CC#N + [H] | 3.974 |
| methyl | CC(=O)OC(C)CN(C)C | CC(=O)OC(C)[CH]N(C)C + [H] | 3.955 |
| cyano | CC(=O)OC(C#N)CN(C)C | CC(=O)OC(C#N)[CH]N(C)C + [H] | 3.944 |
| 4-aminophenyl | CC(=O)OC(CN(C)C)c1ccc(N)cc1 | CC(=O)OC([CH]N(C)C)c1ccc(N)cc1 + [H] | 4.052 |
| formyl | CC(=O)OC(C=O)CN(C)C | CC(=O)OC([CH]N(C)C)C=O + [H] | 3.985 |

| substituent | molecule | product | bond dissociation enthalpy (eV) |
| --- | --- | --- | --- |
| isopropyl | CC(C)c1cccc(NC(=O)CC=O)c1 | CC(C)c1c[c]ccc1 + [NH]C(=O)CC=O | 4.889 |
| fluoro | O=CCC(=O)Nc1cccc(F)c1 | [NH]C(=O)CC=O + Fc1c[c]ccc1 | 4.894 |
| aminomethyl | NCc1cccc(NC(=O)CC=O)c1 | NCc1c[c]ccc1 + [NH]C(=O)CC=O | 4.889 |
| carbamoyl | NC(=O)c1cccc(NC(=O)CC=O)c1 | NC(=O)c1c[c]ccc1 + [NH]C(=O)CC=O | 4.927 |
| acetoxy | CC(=O)Oc1cccc(NC(=O)CC=O)c1 | CC(=O)Oc1c[c]ccc1 + [NH]C(=O)CC=O | 4.895 |

Imine formation with methylamine with CN

| substituent | molecule | product | reaction enthalpy (eV) |
| --- | --- | --- | --- |
| mercapto | O=C(CS)c1cccc(Cl)c1 | CN=C(CS)c1cccc(Cl)c1 + O | -0.035 |
| phenyl | O=C(Cc1ccccc1)c1cccc(Cl)c1 | CN=C(Cc1ccccc1)c1cccc(Cl)c1 + O | -0.036 |
| acetamido | CC(=O)NCC(=O)c1cccc(Cl)c1 | CN=C(CNC(C)=O)c1cccc(Cl)c1 + O | -0.004 |
| tert-butyl | CC(C)(C)CC(=O)c1cccc(Cl)c1 | CN=C(CC(C)(C)C)c1cccc(Cl)c1 + O | 0.021 |
| hydroxy | O=C(CO)c1cccc(Cl)c1 | CN=C(CO)c1cccc(Cl)c1 + O | -0.028 |